## Bond dissociation enthalpy by substituent (calculated, isolated molecules, 298.15 K, ±0.02 eV)

substituent,molecule,product,bond dissociation enthalpy (eV)
vinyl,C=CCNC(C)=O,[CH2]C=C + CC([NH])=O,3.493
ethynyl,C#CCNC(C)=O,C#C[CH2] + CC([NH])=O,3.566
isopropenyl,C=C(C)CNC(C)=O,[CH2]C(=C)C + CC([NH])=O,3.584
4-aminophenyl,CC(=O)NCc1ccc(N)cc1,CC([NH])=O + [CH2]c1ccc(N)cc1,3.584
4-chlorophenyl,CC(=O)NCc1ccc(Cl)cc1,CC([NH])=O + [CH2]c1ccc(Cl)cc1,3.602
4-methoxyphenyl,COc1ccc(CNC(C)=O)cc1,[CH2]c1ccc(OC)cc1 + CC([NH])=O,3.603
4-(trifluoromethyl)phenyl,CC(=O)NCc1ccc(C(F)(F)F)cc1,CC([NH])=O + [CH2]c1ccc(C(F)(F)F)cc1,3.609
silyl,CC(=O)NC[SiH3],CC([NH])=O + [CH2][SiH3],3.894
acetamido,CC(=O)NCNC(C)=O,CC([NH])=O + [CH2]NC(C)=O,4.063
oxiranyl,CC(=O)NCC1CO1,CC([NH])=O + [CH2]C1CO1,4.084
nitro,CC(=O)NC[N+](=O)[O-],CC([NH])=O + [CH2][N+](=O)[O-],4.197
methoxymethyl,COCCNC(C)=O,[CH2]COC + CC([NH])=O,4.227

substituent,molecule,product,bond dissociation enthalpy (eV)
cyclopropyl,O=C(CC1CC1)C(O)[N+](=O)[O-],[O]C(C(=O)CC1CC1)[N+](=O)[O-] + [H],4.605
phenyl,O=C(Cc1ccccc1)C(O)[N+](=O)[O-],[O]C(C(=O)Cc1ccccc1)[N+](=O)[O-] + [H],4.632
H,CC(=O)C(O)[N+](=O)[O-],CC(=O)C([O])[N+](=O)[O-] + [H],4.635
propynyl,CC#CCC(=O)C(O)[N+](=O)[O-],CC#CCC(=O)C([O])[N+](=O)[O-] + [H],4.649
formyl,O=CCC(=O)C(O)[N+](=O)[O-],[O]C(C(=O)CC=O)[N+](=O)[O-] + [H],4.684
cyano,N#CCC(=O)C(O)[N+](=O)[O-],N#CCC(=O)C([O])[N+](=O)[O-] + [H],4.712

substituent,molecule,product,bond dissociation enthalpy (eV)
ethynyl,C#CC(Br)NC(=O)c1ccccc1,C#C[CH]Br + [NH]C(=O)c1ccccc1,3.563
formyl,O=CC(Br)NC(=O)c1ccccc1,O=C[CH]Br + [NH]C(=O)c1ccccc1,3.824
mercapto,O=C(NC(S)Br)c1ccccc1,[NH]C(=O)c1ccccc1 + S[CH]Br,3.831
carboxy,O=C(NC(Br)C(=O)O)c1ccccc1,[NH]C(=O)c1ccccc1 + O=C(O)[CH]Br,3.874
dimethylamino,CN(C)C(Br)NC(=O)c1ccccc1,CN(C)[CH]Br + [NH]C(=O)c1ccccc1,4.051
methylsulfonyl,CS(=O)(=O)C(Br)NC(=O)c1ccccc1,CS(=O)(=O)[CH]Br + [NH]C(=O)c1ccccc1,4.078
trifluoromethyl,O=C(NC(Br)C(F)(F)F)c1ccccc1,[NH]C(=O)c1ccccc1 + FC(F)(F)[CH]Br,4.079
H,O=C(NCBr)c1ccccc1,[NH]C(=O)c1ccccc1 + [CH2]Br,4.084
methyl,CC(Br)NC(=O)c1ccccc1,C[CH]Br + [NH]C(=O)c1ccccc1,4.097
ethyl,CCC(Br)NC(=O)c1ccccc1,CC[CH]Br + [NH]C(=O)c1ccccc1,4.112
benzyl,O=C(NC(Br)Cc1ccccc1)c1ccccc1,[NH]C(=O)c1ccccc1 + Br[CH]Cc1ccccc1,4.179
fluoro,O=C(NC(F)Br)c1ccccc1,[NH]C(=O)c1ccccc1 + F[CH]Br,4.246